Bonds broken and formed (calculated, isolated molecules, 298.15 K, bond dissociation enthalpies in kcal/mol, from a machine-learned potential, ±0.4 kcal/mol):

NCC(N)[N+](=O)[O-] + [H][H] (hydrogen) -> NCCN + O=[NH+][O-]; broken C-N in NCC(N)[N+](=O)[O-] 59.5, H-H in [H][H] (hydrogen) 104.1; formed C-H in NCCN 90.8, N-H in O=[NH+][O-] 70.4; ΔH 163.6 - 161.2 = 2.4 kcal/mol